Computed conformers of CC[C@H]1C=C[C@@H](SC)C=C1 (gas phase, atoms numbered as in the SMILES, hydrogens last, ±0.4 kJ/mol):

conformer	shape	ΔE (kJ/mol)
1	C1-C2-C3-C4 63°; C5-C6-S7-C8 63°	0.00
2	C1-C2-C3-C4 -63°; C5-C6-S7-C8 63°	0.24
3	C1-C2-C3-C4 -63°; C5-C6-S7-C8 -162°	8.57
4	C1-C2-C3-C4 174°; C5-C6-S7-C8 -166°	10.86
5	C1-C2-C3-C4 63°; C5-C6-S7-C8 -160°	11.20